# Calculated reaction energies (gas phase, 298.15 K, machine-learned potential, ±0.7 kcal/mol)

reaction: reaction enthalpy (kcal/mol)
O=C(O)C1CCCCC1=O + NO -> O=C(O)C1CCCCC1=NO + O: -10.8
O=C(O)C1CCCCC1=O + C -> CC1CCCCC1=O + O=CO: 7.3
O=C(O)C1CCCCC1=O + [H][H] -> O=C(O)C1CCCCC1O: -18.4
O=C(O)C1CCCCC1=O + O -> O=C(O)C1CCCCC1(O)O: -10.4
O=CCC(=O)C1CO1 + NO -> O=C(CC=NO)C1CO1 + O: -14.5
O=CCC(=O)C1CO1 + C#N -> N#CC(O)(CC=O)C1CO1: -12.6
O=CCC(=O)C1CO1 + CO -> COC(O)(CC=O)C1CO1: -12.5
O=CCC(=O)C1CO1 + C#N -> N#CC(O)CC(=O)C1CO1: -16.5
Cc1cc2cccc([N+](=O)[O-])c2[nH]1 + ClCl -> O=[N+]([O-])c1cccc2cc(CCl)[nH]c12 + Cl: -25.7
Cc1cc2cccc([N+](=O)[O-])c2[nH]1 + ClCl -> Cc1cc2c(Cl)ccc([N+](=O)[O-])c2[nH]1 + Cl: -29.7
Cc1cc2cccc([N+](=O)[O-])c2[nH]1 + 3 [H][H] -> Cc1cc2cccc(N)c2[nH]1 + 2 O: -103.9
Cc1cc2cccc([N+](=O)[O-])c2[nH]1 + O[N+](=O)[O-] -> Cc1cc2cc([N+](=O)[O-])cc([N+](=O)[O-])c2[nH]1 + O: -29.7
C#CC1C=CC(F)C=C1 + [H][H] -> C#CC1C=CC(F)CC1: -29.4
C#CC1C=CC(F)C=C1 + Cl -> C#CC1C=CC(F)CC1Cl: -14.8
C#CC1C=CC(F)C=C1 + [H][H] -> C=CC1C=CC(F)C=C1: -42.3
C#CC1C=CC(F)C=C1 + ClCl -> C#CC1C=CC(F)(Cl)C=C1 + Cl: -31.8
CN(C)CCCCF + ClCl -> CN(CCl)CCCCF + Cl: -34.2
CN(C)CCCCF + ClCl -> CN(C)C(Cl)CCCF + Cl: -36.4
CN(C)CCCCF + C -> CCCCN(C)C + CF: 6.8
CN(C)CCCCF + C -> CCCF + CCN(C)C: 3.2
C#CCC1CCC=C1S(C)(=O)=O + ClCl -> C#CCC1(Cl)CCC=C1S(C)(=O)=O + Cl: -30.9
C#CCC1CCC=C1S(C)(=O)=O + Br -> C#CCC1CCC(Br)C1S(C)(=O)=O: -17.8
C#CCC1CCC=C1S(C)(=O)=O + ClCl -> C#CCC1C(S(C)(=O)=O)=CCC1Cl + Cl: -30.4
C#CCC1CCC=C1S(C)(=O)=O + C -> C#C + CCC1CCC=C1S(C)(=O)=O: 7.6
Sc1cc(-c2ccccc2)[nH]n1 + O[N+](=O)[O-] -> O=[N+]([O-])c1ccccc1-c1cc(S)n[nH]1 + O: -25.8
Sc1cc(-c2ccccc2)[nH]n1 + O[N+](=O)[O-] -> O=[N+]([O-])c1cccc(-c2cc(S)n[nH]2)c1 + O: -29.6
Sc1cc(-c2ccccc2)[nH]n1 + ClCl -> Sc1cc(-c2ccccc2Cl)[nH]n1 + Cl: -28.1
Sc1cc(-c2ccccc2)[nH]n1 + ClCl -> Sc1cc(-c2cccc(Cl)c2)[nH]n1 + Cl: -29.0
CN=C(C)OC(C)=O + [H][H] -> CNC(C)OC(C)=O: -22.0
CN=C(C)OC(C)=O + ClCl -> CN=C(CCl)OC(C)=O + Cl: -25.2
CN=C(C)OC(C)=O + C -> CC + CN=COC(C)=O: 7.1
CN=C(C)OC(C)=O + O -> CC(=O)O + CN=C(C)O: -5.3
C[Si](C)(C)N=CC=CC1CCC1 + [H][H] -> C[Si](C)(C)NCC=CC1CCC1: -20.1
C[Si](C)(C)N=CC=CC1CCC1 + [H][H] -> C[Si](C)(C)N=CCCC1CCC1: -24.6
C[Si](C)(C)N=CC=CC1CCC1 + C=CC=C -> C[Si](C)(C)N=CC1CC=CCC1C1CCC1: -36.2
CC(C)(C)c1cccc(NC(=O)CCl)c1 + ClCl -> CC(C)(CCl)c1cccc(NC(=O)CCl)c1 + Cl: -28.7
CC(C)(C)c1cccc(NC(=O)CCl)c1 + O -> CC(C)(C)c1cccc(N)c1 + O=C(O)CCl: 6.6
CC(C)(C)c1cccc(NC(=O)CCl)c1 + C -> CC + CC(C)c1cccc(NC(=O)CCl)c1: 3.8
CC(C)(C)c1cccc(NC(=O)CCl)c1 + O -> CC(C)(C)c1cccc(NC(=O)CO)c1 + Cl: 4.0
O=CC(O)C(O)c1ccco1 + OO -> O=C(O)C(O)C(O)c1ccco1 + O: -86.4
O=CC(O)C(O)c1ccco1 + CN -> CN=CC(O)C(O)c1ccco1 + O: -5.9
O=CC(O)C(O)c1ccco1 -> O=CC(=O)C(O)c1ccco1 + [H][H]: 23.3
O=CC(O)C(O)c1ccco1 -> O=CC(O)=Cc1ccco1 + O: -4.0
C=CCCC(C=C)c1ccncc1 + ClCl -> C=CC(Cl)CC(C=C)c1ccncc1 + Cl: -30.7
C=CCCC(C=C)c1ccncc1 + C -> C=C + C=CC(CCC)c1ccncc1: 5.6
C=CCCC(C=C)c1ccncc1 + [H][H] -> C=CC(CCCC)c1ccncc1: -29.6
C=CCCC(C=C)c1ccncc1 + [H][H] -> C=CCCC(CC)c1ccncc1: -31.2